Calculated conformers (isolated molecules, atoms numbered as in the SMILES, hydrogens last, ±0.1 kcal/mol):

**NC[C@@H]1CCN(c2ccccc2)C1**

| conformer | shape | ΔE (kcal/mol) |
| --- | --- | --- |
| 1 | H14-N1-C2-C3 -175°; N1-C2-C3-C4 178°; C5-N6-C7-C8 173° | 0.00 |
| 2 | H14-N1-C2-C3 -69°; N1-C2-C3-C4 -63°; C5-N6-C7-C8 -9° | 0.14 |
| 3 | H14-N1-C2-C3 -170°; N1-C2-C3-C4 -180°; C5-N6-C7-C8 -6° | 0.14 |
| 4 | H14-N1-C2-C3 69°; N1-C2-C3-C4 -64°; C5-N6-C7-C8 173° | 0.15 |
| 5 | H14-N1-C2-C3 -59°; N1-C2-C3-C4 180°; C5-N6-C7-C8 175° | 0.39 |

**FC(F)(F)[C@@H]1CCCC[C@H]1Br**

| conformer | shape | ΔE (kcal/mol) |
| --- | --- | --- |
| 1 | F1-C2-C5-C6 -56°; C2 on C5 axial; Br11 on C10 axial | 0.00 |
| 2 | F1-C2-C5-C6 -167°; C2 on C5 equatorial; Br11 on C10 equatorial | 0.62 |
| 3 | F1-C2-C5-C6 179° | 5.14 |